Bond lengths and angles of C#CCCOCOCOC (computed, isolated molecules, atoms numbered as in the SMILES, hydrogens last)

| bond | length (Å) |
| --- | --- |
| C1#C2 | 1.205 |
| C2-C3 | 1.460 |
| C3-C4 | 1.518 |
| C4-O5 | 1.418 |
| O5-C6 | 1.395 |
| C6-O7 | 1.407 |
| O7-C8 | 1.410 |
| C8-O9 | 1.392 |
| O9-C10 | 1.417 |
| C1-H11 | 1.061 |
| C3-H12 | 1.090 |
| C3-H13 | 1.090 |
| C4-H14 | 1.091 |
| C4-H15 | 1.095 |
| C6-H16 | 1.092 |
| C6-H17 | 1.089 |
| C8-H18 | 1.089 |
| C8-H19 | 1.092 |
| C10-H20 | 1.085 |
| C10-H21 | 1.093 |
| C10-H22 | 1.090 |

| angle | value (degrees) |
| --- | --- |
| C1-C2-C3 | 178.1 |
| C2-C3-C4 | 111.3 |
| C3-C4-O5 | 107.1 |
| C4-O5-C6 | 112.9 |
| O5-C6-O7 | 112.7 |
| C6-O7-C8 | 112.7 |
| O7-C8-O9 | 112.8 |
| C8-O9-C10 | 112.6 |